Bond dissociation enthalpies of CC(C)CC(=O)C=CCBr, computed (gas phase, 298.15 K, ±0.02 eV)

bond: radicals formed; bond dissociation enthalpy (eV)
- C-Br: [CH2]C=CC(=O)CC(C)C + bromine atom ([Br]); 2.285
- C-H: CC(C)CC(=O)C=C[CH]Br + hydrogen atom ([H]); 3.565
- C-C: isopropyl radical (C[CH]C) + [CH2]C(=O)C=CCBr; 3.566
- C-C: [CH2]C(C)C + O=[C]C=CCBr; 3.657
- C-C: methyl radical ([CH3]) + C[CH]CC(=O)C=CCBr; 3.833
- C-H: CC(C)[CH]C(=O)C=CCBr + hydrogen atom ([H]); 4.004
- C-C: CC(C)C[C]=O + [CH]=CCBr; 4.172
- C-H: C[C](C)CC(=O)C=CCBr + hydrogen atom ([H]); 4.184
- C-C: [CH]=CC(=O)CC(C)C + [CH2]Br; 4.349
- C-H: [CH2]C(C)CC(=O)C=CCBr + hydrogen atom ([H]); 4.413
- C-H: CC(C)CC(=O)C=[C]CBr + hydrogen atom ([H]); 4.707
- C-H: CC(C)CC(=O)[C]=CCBr + hydrogen atom ([H]); 4.725